Enthalpies of isomers, calculated (gas phase, 298.15 K):

C7H14N2O3Si (±1 kJ/mol):

| isomer | ΔH relative to the lowest isomer listed (kJ/mol) |
| --- | --- |
| C[Si](C)(C)/C=N\OC(=O)CC(N)=O | 2.5 |
| C[Si](C)(C)/C=N/OC(=O)CC(N)=O | 0.0 |

C9H15NO4S (±3 kJ/mol):

| isomer | ΔH relative to the lowest isomer listed (kJ/mol) |
| --- | --- |
| CS[C@H](CC(C)=O)[C@]1(CC=O)O[C@]1(N)O | 136.1 |
| CC(=O)N[C@H]1C[C@H](S(C)(=O)=O)CCC1=O | 0.0 |
| COC(=O)[C@H]1CCCCC[C@H]([N+](=O)[O-])S1 | 317.7 |

C15H26N2O4S2 (±1.4 kJ/mol):

| isomer | ΔH relative to the lowest isomer listed (kJ/mol) |
| --- | --- |
| CC(C)(C)[C@H]1CCC[C@@H](OC(=O)[C@]2([N+](=O)[O-])CCNCS2)[C@H]1S | 2.4 |
| CC(C)(C)[C@H]1CCC[C@@H](OC(=O)[C@]2([N+](=O)[O-])CCNCS2)[C@@H]1S | 13.0 |
| CC(C)(C)[C@H]1CCC[C@H](OC(=O)[C@]2([N+](=O)[O-])CCNCS2)[C@H]1S | 0.0 |
| CC(C)(C)[C@H]1CCC[C@H](OC(=O)[C@@]2([N+](=O)[O-])CCNCS2)[C@@H]1S | 11.6 |

C7H16N3O2P (±2 kJ/mol):

| isomer | ΔH relative to the lowest isomer listed (kJ/mol) |
| --- | --- |
| CP(C)[C@]1([N+](=O)[O-])CCC[C@H](N)N1 | 323.4 |
| CC(=O)N[C@H](N)C(=O)NCP(C)C | 0.0 |

C19H32S (±1.3 kJ/mol):

| isomer | ΔH relative to the lowest isomer listed (kJ/mol) |
| --- | --- |
| C1C[C@H](CCC[C@@]23CCCC[C@H]2CSC3)[C@@H]2CC[C@@H]2C1 | 0.0 |
| C1C[C@H](CCC[C@]23CCCC[C@H]2CSC3)[C@@H]2CC[C@@H]2C1 | 30.9 |
| C1C[C@H](CCC[C@]23CCCC[C@H]2CSC3)[C@H]2CC[C@@H]2C1 | 29.3 |
| C1C[C@H](CCC[C@@]23CCCC[C@H]2CSC3)[C@H]2CC[C@H]2C1 | 10.9 |

C7H9NO (±0.8 kJ/mol):

| isomer | ΔH relative to the lowest isomer listed (kJ/mol) |
| --- | --- |
| C#C/N=C/C=C/COC | 0.0 |
| C#C/N=C/C=C\COC | 10.0 |
| C#C/N=C\C=C\COC | 3.0 |
| C#C/N=C\C=C/COC | 15.0 |

C14H18N4OS2 (±4 kJ/mol):

| isomer | ΔH relative to the lowest isomer listed (kJ/mol) |
| --- | --- |
| ON[C@@H]1C[C@H](C#Cc2ccnc(CN[C@H]3CCSS3)n2)C1 | 388.8 |
| CNc1cnc(C#N)c(CS[C@H]2CSCN(C(C)=O)C2)c1 | 0.0 |
| CC[C@]1(COc2cncc(N(C)C)c2)CSc2nnsc21 | 178.8 |

C7H10F3NO (±2 kJ/mol):

| isomer | ΔH relative to the lowest isomer listed (kJ/mol) |
| --- | --- |
| FC(F)(F)[C@H]1C[C@@H]2CCN[C@@H]2O1 | 0.0 |
| O/N=C(\C1CCCC1)C(F)(F)F | 142.9 |
| CC(=O)N(C)C1(C(F)(F)F)CC1 | 38.2 |
| FC(F)(F)O[C@H]1CNC[C@H]2C[C@H]21 | 84.7 |
| FC(F)(F)O[C@]12CCN[C@H]1CC2 | 70.4 |